Acidities (calculated, isolated molecules, 298.15 K, ±2 kJ/mol)

**COC(=O)C(O)C1CC1**

ion formed	atom	deprotonation enthalpy (kJ/mol)
COC(=O)C([O-])C1CC1	O	1537.6
COC(=O)[C-](O)C1CC1	C	1551.6

**CC#CCC(=O)O**

ion formed	atom	deprotonation enthalpy (kJ/mol)
CC#CCC(=O)[O-]	O	1432.1
CC#C[CH-]C(=O)O	C	1479.1

**CN(C)CC(C)(C)CN**

ion formed	atom	deprotonation enthalpy (kJ/mol)
CN(C)CC(C)(C)C[NH-]	N	1636.7

**CC(=O)NCC(O)CC(=O)O**

ion formed	atom	deprotonation enthalpy (kJ/mol)
CC(=O)NCC(O)CC(=O)[O-]	O	1383.8
CC(=O)[N-]CC(O)CC(=O)O	N	1414.9
CC(=O)NCC(O)[CH-]C(=O)O	C	1465.5
[CH2-]C(=O)NCC(O)CC(=O)O	C	1494.3

**Cc1cccc(NC(=O)CBr)c1**

ion formed	atom	deprotonation enthalpy (kJ/mol)
Cc1cccc([N-]C(=O)CBr)c1	N	1438.1
Cc1cccc(NC(=O)[CH-]Br)c1	C	1499.8

**CC(=O)NC1CCCC(C(C)C)N1**

ion formed	atom	deprotonation enthalpy (kJ/mol)
CC(=O)[N-]C1CCCC(C(C)C)N1	N	1482.2
[CH2-]C(=O)NC1CCCC(C(C)C)N1	C	1555.1
CC(=O)NC1CCCC(C(C)C)[N-]1	N	1569.4